Bond dissociation enthalpies (computed, isolated molecules, 298.15 K, ±2 kJ/mol)

**CC(=O)c1nccc(C2CCC2)n1**

bond	radicals formed	bond dissociation enthalpy (kJ/mol)
C-C	[CH3] + O=[C]c1nccc(C2CCC2)n1	361.7
C-H	CC(=O)c1nccc([C]2CCC2)n1 + [H]	368.9
C-C	C[C]=O + [c]1nccc(C2CCC2)n1	380.8
C-H	[CH2]C(=O)c1nccc(C2CCC2)n1 + [H]	399.3
C-H	CC(=O)c1nccc(C2C[CH]C2)n1 + [H]	420.6
C-H	CC(=O)c1nccc(C2[CH]CC2)n1 + [H]	423.0
C-C	CC(=O)c1n[c]ccn1 + [CH]1CCC1	426.0
C-H	CC(=O)c1n[c]cc(C2CCC2)n1 + [H]	447.1
C-H	CC(=O)c1nc[c]c(C2CCC2)n1 + [H]	477.9

**CC(=O)c1nccc(O)n1**

bond	radicals formed	bond dissociation enthalpy (kJ/mol)
C-C	[CH3] + O=[C]c1nccc(O)n1	364.4
C-C	C[C]=O + Oc1ccn[c]n1	383.8
C-H	[CH2]C(=O)c1nccc(O)n1 + [H]	399.3
O-H	CC(=O)c1nccc([O])n1 + [H]	438.8
C-H	CC(=O)c1n[c]cc(O)n1 + [H]	453.3
C-H	CC(=O)c1nc[c]c(O)n1 + [H]	486.2
C-O	CC(=O)c1n[c]ccn1 + [OH]	488.0

**CC(=O)c1nccc(S(C)=O)n1**

bond	radicals formed	bond dissociation enthalpy (kJ/mol)
C-S	CC(=O)c1nccc([S]=O)n1 + [CH3]	223.8
C-S	CC(=O)c1n[c]ccn1 + C[S]=O	254.8
C-C	[CH3] + CS(=O)c1ccnc([C]=O)n1	365.2
C-C	C[C]=O + CS(=O)c1ccn[c]n1	384.4
C-H	[CH2]C(=O)c1nccc(S(C)=O)n1 + [H]	399.1
C-H	[CH2]S(=O)c1ccnc(C(C)=O)n1 + [H]	428.1
C-H	CC(=O)c1n[c]cc(S(C)=O)n1 + [H]	449.3
C-H	CC(=O)c1nc[c]c(S(C)=O)n1 + [H]	492.6

**CC(=O)c1nccc([N+](=O)[O-])n1**

bond	radicals formed	bond dissociation enthalpy (kJ/mol)
C-N	CC(=O)c1n[c]ccn1 + O=[N+][O-]	262.7
C-C	[CH3] + O=[C]c1nccc([N+](=O)[O-])n1	365.8
C-C	C[C]=O + O=[N+]([O-])c1ccn[c]n1	384.9
C-H	[CH2]C(=O)c1nccc([N+](=O)[O-])n1 + [H]	398.6
C-H	CC(=O)c1n[c]cc([N+](=O)[O-])n1 + [H]	451.8
C-H	CC(=O)c1nc[c]c([N+](=O)[O-])n1 + [H]	489.9

**CC(=O)c1nccc([Si](C)(C)C)n1**

bond	radicals formed	bond dissociation enthalpy (kJ/mol)
C-C	[CH3] + C[Si](C)(C)c1ccnc([C]=O)n1	360.8
C-C	C[C]=O + C[Si](C)(C)c1ccn[c]n1	379.6
C-Si	CC(=O)c1nccc([Si](C)C)n1 + [CH3]	383.6
C-H	[CH2]C(=O)c1nccc([Si](C)(C)C)n1 + [H]	399.3
C-Si	CC(=O)c1n[c]ccn1 + C[Si](C)C	406.8
C-H	[CH2][Si](C)(C)c1ccnc(C(C)=O)n1 + [H]	423.4
C-H	CC(=O)c1n[c]cc([Si](C)(C)C)n1 + [H]	442.0
C-H	CC(=O)c1nc[c]c([Si](C)(C)C)n1 + [H]	473.9

**CC(=O)c1ncccn1**

bond	radicals formed	bond dissociation enthalpy (kJ/mol)
C-C	[CH3] + O=[C]c1ncccn1	360.7
C-C	C[C]=O + [c]1ncccn1	379.6
C-H	[CH2]C(=O)c1ncccn1 + [H]	399.5
C-H	CC(=O)c1n[c]ccn1 + [H]	445.0
C-H	CC(=O)c1nc[c]cn1 + [H]	479.4

**CC(C)(C)c1ccnc(C(N)=O)n1**

bond	radicals formed	bond dissociation enthalpy (kJ/mol)
C-C	[CH3] + C[C](C)c1ccnc(C(N)=O)n1	317.8
C-C	CC(C)(C)c1ccn[c]n1 + N[C]=O	403.9
C-C	C[C](C)C + NC(=O)c1n[c]ccn1	407.9
C-N	CC(C)(C)c1ccnc([C]=O)n1 + [NH2]	428.3
C-H	[CH2]C(C)(C)c1ccnc(C(N)=O)n1 + [H]	428.6
C-H	CC(C)(C)c1c[c]nc(C(N)=O)n1 + [H]	448.2
C-H	CC(C)(C)c1[c]cnc(C(N)=O)n1 + [H]	475.4
N-H	CC(C)(C)c1ccnc(C([NH])=O)n1 + [H]	484.5

**CC(C)(C)c1ccnc(C2CC2)n1**

bond	radicals formed	bond dissociation enthalpy (kJ/mol)
C-C	[CH3] + C[C](C)c1ccnc(C2CC2)n1	321.5
C-C	C[C](C)C + [c]1ccnc(C2CC2)n1	401.6
C-H	[CH2]C(C)(C)c1ccnc(C2CC2)n1 + [H]	428.6
C-H	CC(C)(C)c1ccnc([C]2CC2)n1 + [H]	433.7
C-H	CC(C)(C)c1c[c]nc(C2CC2)n1 + [H]	444.1
C-H	CC(C)(C)c1ccnc(C2[CH]C2)n1 + [H]	456.2
C-C	CC(C)(C)c1ccn[c]n1 + [CH]1CC1	473.4
C-H	CC(C)(C)c1[c]cnc(C2CC2)n1 + [H]	475.2